Bonds broken and formed, calculated (gas phase, 298.15 K, bond dissociation enthalpies in kJ/mol, machine-learned potential, ±1.8 kJ/mol)

NC1CC1CCO + [H][H] (hydrogen) -> CO (methanol) + CC1CC1N
Broken: C-C in NC1CC1CCO 352.2, H-H in [H][H] (hydrogen) 435.4
Formed: C-H in CO (methanol) 401.6, C-H in CC1CC1N 410.7
ΔH = 787.6 - 812.3 = -24.7 kJ/mol